## Electron affinities of radicals (computed, gas phase, 298.15 K, from a machine-learned potential, ±0.03 eV)

radical                      anion                         electron affinity (eV)
COc1ccc(C(=C=O)CB([O])O)cc1  COc1ccc(C(=C=O)CB([O-])O)cc1  3.285